Geometry and vibrations (computed, gas phase, Å, at the energy minimum)

CC(C)[C@@]1(Cl)[C@@H](/C(Cl)=C(\O)c2nn[nH]n2)C[C@H]2SCN[C@@H]21, C12H17Cl2N5OS

Frequencies (harmonic, cm-1): 30, 32, 47, 75, 100, 104, 126, 134, 137, 179, 184, 207, 222, 229, 237, 239, 260, 269, 298, 314, 322, 340, 402, 407, 447, 478, 491, 510, 539, 566, 573, 597, 621, 630, 635, 670, 728, 733, 783, 805, 838, 863, 883, 907, 935, 941, 961, 978, 985, 1027, 1032, 1046, 1059, 1080, 1099, 1123, 1128, 1146, 1148, 1160, 1171, 1193, 1197, 1217, 1228, 1231, 1273, 1280, 1289, 1296, 1305, 1330, 1336, 1342, 1349, 1368, 1377, 1384, 1388, 1410, 1428, 1478, 1480, 1494, 1501, 1503, 1507, 1511, 1522, 1548, 1720, 3006, 3040, 3046, 3054, 3073, 3080, 3082, 3110, 3118, 3122, 3136, 3140, 3143, 3151, 3497, 3651, 3721
Zero-point energy: 188.5 kcal/mol
Entropy at 298.15 K (vibrations below 60 cm^-1 counted as 60): 610.0 J/(mol K)
Rotational constants (GHz): 0.465, 0.149, 0.135

38
CC(C)[C@@]1(Cl)[C@@H](/C(Cl)=C(\O)c2nn[nH]n2)C[C@H]2SCN[C@@H]21 C12H17Cl2N5OS
N 0.987 -1.999 4.420
Cl -0.748 -2.180 0.289
H -2.427 1.783 -1.501
H -0.037 2.068 -3.291
H -1.078 -4.212 4.723
H -1.627 3.162 -0.753
C -2.084 2.193 -0.555
H 0.060 1.304 2.016
C 0.478 -1.105 0.864
C -0.091 0.444 -2.106
S 0.975 -0.729 -4.188
C 1.103 -0.162 -0.124
H -0.748 -0.428 -1.989
H 1.960 0.769 -2.616
H 1.188 -1.918 -1.442
N -0.526 -3.027 3.149
N -0.479 -3.474 4.392
C 1.669 -0.944 -1.359
H -1.627 1.800 2.165
H -0.426 1.006 -5.260
N 0.404 -2.889 5.173
C 0.147 0.965 -0.694
H -1.582 0.302 0.289
H -2.945 2.355 0.094
C -0.747 1.841 1.523
Cl 1.130 2.496 -0.835
H -0.447 2.884 1.432
H 2.043 -0.539 3.501
C 0.892 -1.188 2.142
C -1.094 1.270 0.150
C -0.521 0.408 -4.359
H -1.391 -0.239 -4.436
N -0.626 1.249 -3.182
C 0.416 -2.089 3.189
O 1.866 -0.337 2.572
C 1.277 -0.075 -2.536
H 1.912 0.333 0.406
H 2.741 -1.098 -1.263

CC(C)[C@@]1(Cl)[C@H]([C@@H](O)[C@H]2NCCCS2)C[C@H]1C(F)(F)F, C13H21ClF3NOS

Frequencies (harmonic, cm-1): 36, 54, 64, 78, 106, 124, 132, 143, 154, 178, 186, 197, 223, 233, 236, 242, 275, 292, 305, 321, 331, 344, 372, 389, 403, 417, 453, 477, 500, 524, 542, 547, 613, 626, 652, 689, 692, 719, 746, 815, 840, 841, 861, 874, 897, 924, 941, 952, 969, 973, 993, 1014, 1032, 1034, 1045, 1086, 1100, 1111, 1119, 1144, 1154, 1164, 1172, 1182, 1190, 1210, 1225, 1234, 1240, 1258, 1276, 1283, 1290, 1297, 1306, 1319, 1341, 1366, 1374, 1387, 1388, 1392, 1397, 1405, 1406, 1427, 1447, 1473, 1478, 1495, 1497, 1500, 1505, 1512, 1521, 1534, 3024, 3025, 3029, 3030, 3037, 3041, 3051, 3054, 3058, 3079, 3093, 3096, 3098, 3112, 3120, 3122, 3130, 3149, 3159, 3550, 3757
Zero-point energy: 212.5 kcal/mol
Entropy at 298.15 K (vibrations below 60 cm^-1 counted as 60): 607.2 J/(mol K)
Rotational constants (GHz): 0.494, 0.183, 0.180

41
CC(C)[C@@]1(Cl)[C@H]([C@@H](O)[C@H]2NCCCS2)C[C@H]1C(F)(F)F C13H21ClF3NOS
H 3.606 1.389 1.262
Cl -1.143 1.903 1.159
H 2.312 1.081 -2.057
H 0.142 -1.935 2.395
C -2.301 0.815 -1.627
H -3.588 1.279 0.161
C 3.666 -1.179 -1.075
H -3.145 -0.181 2.484
H 0.534 -0.231 2.241
C 3.424 0.941 0.285
C 3.886 -0.514 0.277
H -2.724 0.335 -2.506
C -2.145 -0.565 2.662
C -0.967 0.256 -1.095
H 3.988 -2.218 -1.063
H -2.237 -1.504 3.206
C 0.232 0.991 -1.720
H 4.006 1.510 -0.444
H 4.231 -0.662 -1.854
C 0.094 -1.083 1.717
N 2.014 1.128 -0.040
F -3.224 -1.763 -0.987
C -1.360 -0.801 1.370
F -4.902 -0.430 -1.191
H -0.874 -0.807 -1.333
S 1.916 -1.204 -1.547
H 0.689 -1.322 0.838
C -2.975 0.498 -0.280
C 1.655 0.598 -1.329
H -2.224 1.887 -1.787
H 4.951 -0.547 0.521
C -3.852 -0.724 -0.412
H -1.757 -1.691 0.875
C -1.557 0.334 0.363
H 0.546 2.651 -0.817
H -1.618 0.145 3.297
O 0.125 2.395 -1.646
H 3.353 -1.075 1.048
H 1.434 0.723 0.683
F -4.347 -1.166 0.749
H 0.135 0.743 -2.782